**Calculated conformers (isolated molecules, atoms numbered as in the SMILES, hydrogens last, from a machine-learned potential, ±0.1 kcal/mol)**

**C/C(=C/B(O)O)c1ccco1**

conformer	shape	relative energy (kcal/mol)
1	C2-C3-B4-O5 0°; C3-B4-O5-H16 0°; C3-B4-O6-H17 180°; C1-C2-C7-C8 1°	0.00
2	C2-C3-B4-O5 171°; C3-B4-O5-H16 177°; C3-B4-O6-H17 4°; C1-C2-C7-C8 136°	1.73
3	C2-C3-B4-O5 0°; C3-B4-O5-H16 -1°; C3-B4-O6-H17 0°; C1-C2-C7-C8 2°	2.79

**C/C(=C/Br)C(C)C**

conformer	shape	relative energy (kcal/mol)
1	C1-C2-C5-C6 62°	0.00
2	C1-C2-C5-C6 -116°	2.31

**C/C(=C/Br)CC(=O)O**

conformer	shape	relative energy (kcal/mol)
1	C1-C2-C5-C6 73°; C2-C5-C6-O7 -2°; C5-C6-O8-H15 180°	0.00
2	C1-C2-C5-C6 73°; C2-C5-C6-O7 -80°; C5-C6-O8-H15 -177°	0.74
3	C1-C2-C5-C6 94°; C2-C5-C6-O7 144°; C5-C6-O8-H15 -179°	1.18
4	C1-C2-C5-C6 -65°; C2-C5-C6-O7 -81°; C5-C6-O8-H15 -179°	1.64
5	C1-C2-C5-C6 82°; C2-C5-C6-O7 -106°; C5-C6-O8-H15 0°	2.79

**C/C(=C/Br)CCO**

conformer	shape	relative energy (kcal/mol)
1	C1-C2-C5-C6 94°; C2-C5-C6-O7 -63°; C5-C6-O7-H16 177°	0.00
2	C1-C2-C5-C6 77°; C2-C5-C6-O7 66°; C5-C6-O7-H16 -48°	0.13
3	C1-C2-C5-C6 90°; C2-C5-C6-O7 -176°; C5-C6-O7-H16 -68°	0.33
4	C1-C2-C5-C6 91°; C2-C5-C6-O7 -175°; C5-C6-O7-H16 -177°	0.63
5	C1-C2-C5-C6 91°; C2-C5-C6-O7 -63°; C5-C6-O7-H16 -72°	0.72

**C/C(=C\Br)CCO**

conformer	shape	relative energy (kcal/mol)
1	C1-C2-C5-C6 78°; C2-C5-C6-O7 64°; C5-C6-O7-H16 -53°	0.00
2	C1-C2-C5-C6 68°; C2-C5-C6-O7 -178°; C5-C6-O7-H16 -180°	1.56
3	C1-C2-C5-C6 -165°; C2-C5-C6-O7 66°; C5-C6-O7-H16 -53°	1.58
4	C1-C2-C5-C6 -68°; C2-C5-C6-O7 179°; C5-C6-O7-H16 64°	1.65
5	C1-C2-C5-C6 81°; C2-C5-C6-O7 -66°; C5-C6-O7-H16 179°	1.66

**C/C(=C/Br)OC(F)(F)F**

conformer	shape	relative energy (kcal/mol)
1	C1-C2-O5-C6 49°; C2-O5-C6-F7 46°	0.00
2	C1-C2-O5-C6 180°; C2-O5-C6-F7 -180°	4.74